## Computed geometry (gas phase, Å, at the energy minimum)

### C=C[C@@H]1NCC[C@@H]1NC(=O)[C@@]12CC[C@@]1(N)CCN2, C13H22N4O

Rotational constants (GHz): 0.857, 0.290, 0.267

40
C=C[C@@H]1NCC[C@@H]1NC(=O)[C@@]12CC[C@@]1(N)CCN2
C -1.79 -1.68 -1.89
C -0.92 -2.21 -1.03
C -1.23 -2.52 0.40
N -2.59 -2.21 0.81
C -2.58 -2.45 2.25
C -1.28 -1.78 2.70
C -0.39 -1.75 1.44
N -0.11 -0.38 1.05
C 1.00 -0.05 0.36
O 1.83 -0.88 0.01
C 1.15 1.47 0.17
C 2.56 1.85 0.73
C 3.10 1.53 -0.71
C 1.68 1.89 -1.21
N 1.58 3.36 -1.33
C 0.56 1.35 -2.08
C -0.67 1.75 -1.16
N -0.18 2.06 0.23
H -1.51 -1.49 -2.92
H -2.79 -1.41 -1.59
H 0.08 -2.46 -1.35
H -1.00 -3.59 0.56
H -3.27 -2.79 0.33
H -2.54 -3.53 2.48
H -3.46 -2.03 2.72
H -0.80 -2.32 3.52
H -1.47 -0.76 3.04
H 0.57 -2.24 1.58
H -0.76 0.37 1.22
H 2.64 2.90 0.99
H 2.93 1.24 1.55
H 3.36 0.48 -0.80
H 3.90 2.17 -1.09
H 1.48 3.60 -2.31
H 2.43 3.81 -1.01
H 0.62 0.27 -2.19
H 0.48 1.81 -3.07
H -1.38 0.92 -1.12
H -1.19 2.63 -1.55
H -0.05 3.06 0.26

### C=C[C@@H]1NCC[C@@H]1NC(=O)[C@]12CC[C@@]1(N)CCN2, C13H22N4O

Rotational constants (GHz): 0.782, 0.296, 0.285

40
C=C[C@@H]1NCC[C@@H]1NC(=O)[C@]12CC[C@@]1(N)CCN2
C -2.70 -0.49 -1.08
C -2.48 -0.70 0.22
C -2.48 0.37 1.26
N -2.73 1.71 0.75
C -2.51 2.58 1.91
C -1.22 2.02 2.52
C -1.13 0.56 2.01
N 0.03 0.39 1.17
C 0.56 -0.84 0.96
O 0.18 -1.84 1.54
C 1.71 -0.88 -0.04
C 2.90 0.09 0.17
C 2.95 0.32 -1.36
C 1.53 -0.28 -1.49
N 0.56 0.79 -1.59
C 1.37 -1.49 -2.39
C 2.20 -2.56 -1.67
N 2.13 -2.26 -0.24
H -2.71 -1.32 -1.78
H -2.87 0.50 -1.47
H -2.30 -1.70 0.59
H -3.21 0.09 2.04
H -3.67 1.80 0.39
H -2.42 3.62 1.61
H -3.33 2.50 2.64
H -0.35 2.57 2.16
H -1.22 2.07 3.60
H -1.04 -0.16 2.82
H 0.20 1.08 0.44
H 2.60 0.99 0.71
H 3.77 -0.36 0.64
H 3.05 1.35 -1.69
H 3.71 -0.29 -1.85
H -0.39 0.42 -1.66
H 0.73 1.33 -2.43
H 1.70 -1.30 -3.41
H 0.32 -1.77 -2.40
H 1.85 -3.57 -1.86
H 3.24 -2.51 -2.01
H 1.47 -2.85 0.24

### C=C[C@@H]1NCC[C@@H]1NC(=O)[C@]12CC[C@]1(N)CCN2, C13H22N4O

Rotational constants (GHz): 0.801, 0.277, 0.268

40
C=C[C@@H]1NCC[C@@H]1NC(=O)[C@]12CC[C@]1(N)CCN2
C -2.15 -1.17 3.38
C -2.21 0.04 2.82
C -2.81 0.33 1.48
N -3.20 -0.85 0.72
C -3.35 -0.40 -0.67
C -2.62 0.96 -0.80
C -1.90 1.13 0.53
N -0.58 0.52 0.52
C 0.43 1.02 -0.21
O 0.32 2.03 -0.89
C 1.74 0.21 -0.04
C 2.83 1.23 0.43
C 3.09 1.50 -1.10
C 2.55 0.05 -1.33
N 3.65 -0.90 -1.09
C 1.54 -0.71 -2.17
C 0.97 -1.67 -1.05
N 1.37 -1.15 0.32
H -1.68 -1.31 4.34
H -2.58 -2.04 2.90
H -1.78 0.89 3.33
H -3.71 0.94 1.63
H -2.43 -1.52 0.77
H -2.95 -1.15 -1.35
H -4.41 -0.29 -0.90
H -3.34 1.77 -0.93
H -1.92 1.01 -1.63
H -1.80 2.18 0.82
H -0.38 -0.32 1.04
H 2.48 2.06 1.03
H 3.67 0.75 0.92
H 4.12 1.66 -1.40
H 2.44 2.28 -1.47
H 3.94 -1.28 -1.98
H 4.46 -0.44 -0.70
H 1.97 -1.28 -3.00
H 0.77 -0.06 -2.56
H 1.36 -2.68 -1.16
H -0.11 -1.71 -1.11
H 2.23 -1.63 0.56

### CS(=O)(=O)[C@@H](O)C(=O)OCO, C4H8O6S

Rotational constants (GHz): 1.938, 0.631, 0.548

19
CS(=O)(=O)[C@@H](O)C(=O)OCO
C 2.08 -1.40 1.87
S 1.48 -0.21 0.71
O 1.22 1.02 1.40
O 2.33 -0.23 -0.45
C -0.14 -0.92 0.25
O -0.79 -1.38 1.39
C -0.94 0.19 -0.40
O -1.91 0.66 0.15
O -0.46 0.56 -1.57
C -1.13 1.72 -2.14
O -2.42 1.43 -2.52
H 2.20 -2.36 1.38
H 1.40 -1.46 2.71
H 3.05 -1.02 2.19
H 0.06 -1.73 -0.45
H -1.45 -0.71 1.61
H -1.07 2.51 -1.40
H -0.55 1.95 -3.02
H -2.95 1.39 -1.72

### Oc1cccnc1-c1ccc(C(F)(F)F)cc1, C12H8F3NO

Rotational constants (GHz): 1.447, 0.206, 0.191

25
Oc1cccnc1-c1ccc(C(F)(F)F)cc1
O -0.37 0.26 2.80
C -1.12 1.01 1.94
C -2.06 1.86 2.50
C -2.87 2.60 1.66
C -2.73 2.44 0.29
N -1.83 1.63 -0.26
C -1.02 0.94 0.55
C -0.03 0.05 -0.12
C 1.30 -0.01 0.30
C 2.21 -0.84 -0.34
C 1.79 -1.62 -1.41
C 2.77 -2.49 -2.13
F 2.20 -3.61 -2.60
F 3.32 -1.87 -3.18
F 3.78 -2.87 -1.34
C 0.47 -1.55 -1.85
C -0.43 -0.72 -1.21
H 0.15 -0.37 2.29
H -2.15 1.92 3.58
H -3.62 3.28 2.06
H -3.36 2.99 -0.40
H 1.64 0.63 1.11
H 3.24 -0.88 -0.01
H 0.16 -2.16 -2.69
H -1.45 -0.65 -1.55